**Computed electron affinities of radicals (gas phase, 298.15 K, machine-learned potential, ±2 kJ/mol)**

radical	anion	electron affinity (kJ/mol)
Cc1ncccc1C[O]	Cc1ncccc1C[O-]	226
Cc1cccnc1[S]	Cc1cccnc1[S-]	253